**Heats of reaction, calculated (isolated molecules, 298.15 K, ±2 kJ/mol)**

{"reaction": "OCCC1CCS1 -> C=CC1CCS1 + O", "type": "loss of water", "heat_of_reaction_kj_per_mol": 36.4}
{"reaction": "OCCC1CCS1 + ClCl -> OCC(Cl)C1CCS1 + Cl", "type": "chlorination of a saturated carbon", "heat_of_reaction_kj_per_mol": -135.4}